**Computed proton affinities of CC#CCC(N)C(F)F (gas phase, 298.15 K, machine-learned potential, ±0.02 eV)**

ion formed: atom, proton affinity (eV)
CC#CCC([NH3+])C(F)F: N, 9.376